Distorted molecules: computed positions (Å), displacements from the relaxed shape (Å), forces (eV/Å, ±0.009) and work on the way back, half of force times distance (eV); atoms in the order of the SMILES, hydrogens last

NCc1cccc(CCl)c1

| atom | x (Å) | y (Å) | z (Å) | dx (Å) | dy (Å) | dz (Å) | Fx (eV/Å) | Fy (eV/Å) | Fz (eV/Å) | work (eV) |
| --- | --- | --- | --- | --- | --- | --- | --- | --- | --- | --- |
| N1 | 0.60 | 2.64 | 1.17 | 0.03 | 0.02 | 0.00 | -1.11 | -1.65 | -0.20 | 0.03 |
| C2 | 1.49 | 1.48 | 1.02 | 0.00 | -0.02 | -0.01 | -0.10 | 0.66 | -0.36 | 0.00 |
| C3 | 0.74 | 0.29 | 0.46 | -0.05 | 0.01 | -0.03 | 2.39 | -1.19 | 1.93 | 0.09 |
| C4 | 1.20 | -1.01 | 0.86 | 0.01 | -0.01 | -0.01 | -0.47 | 1.54 | 0.03 | 0.01 |
| C5 | 0.55 | -2.11 | 0.34 | -0.03 | 0.02 | -0.01 | 1.92 | -1.56 | 1.47 | 0.05 |
| C6 | -0.44 | -1.98 | -0.58 | 0.02 | 0.01 | -0.01 | -1.27 | -0.13 | -0.90 | 0.01 |
| C7 | -0.87 | -0.72 | -0.96 | 0.01 | 0.00 | 0.00 | -0.74 | -0.73 | -0.56 | 0.00 |
| C8 | -1.99 | -0.57 | -1.93 | 0.01 | 0.00 | 0.00 | -0.40 | 0.09 | -0.17 | 0.00 |
| Cl9 | -3.59 | -0.63 | -1.11 | 0.01 | -0.02 | 0.00 | 0.00 | -0.05 | 0.09 | 0.00 |
| C10 | -0.28 | 0.38 | -0.42 | -0.02 | -0.03 | 0.01 | -0.38 | 3.00 | -0.75 | 0.04 |
| H11 | -0.11 | 2.42 | 1.87 | 0.02 | 0.00 | -0.01 | 0.15 | 0.15 | -0.23 | 0.00 |
| H12 | 1.09 | 3.42 | 1.48 | 0.02 | -0.03 | 0.01 | 0.88 | 1.30 | 0.50 | 0.01 |
| H13 | 2.29 | 1.80 | 0.34 | 0.02 | 0.00 | 0.01 | -0.13 | -0.21 | -0.17 | 0.00 |
| H14 | 2.01 | 1.23 | 1.95 | 0.02 | 0.01 | -0.02 | -0.22 | -0.30 | 0.09 | 0.00 |
| H15 | 1.99 | -1.09 | 1.61 | 0.00 | 0.02 | 0.02 | -0.29 | -0.06 | -0.40 | 0.00 |
| H16 | 0.90 | -3.11 | 0.68 | 0.00 | 0.00 | 0.03 | -0.45 | 0.73 | -0.40 | 0.01 |
| H17 | -0.94 | -2.85 | -0.97 | 0.01 | 0.02 | 0.01 | -0.05 | -0.19 | -0.11 | 0.00 |
| H18 | -2.01 | -1.36 | -2.66 | 0.01 | 0.02 | 0.00 | 0.05 | -0.17 | -0.12 | 0.00 |
| H19 | -1.98 | 0.39 | -2.44 | -0.02 | 0.00 | 0.01 | 0.18 | 0.03 | 0.02 | 0.00 |
| H20 | -0.57 | 1.43 | -0.72 | 0.01 | 0.03 | 0.00 | 0.03 | -1.25 | 0.24 | 0.02 |

Sum of the work: 0.30 eV. Energy above the relaxed shape: 0.26 eV

N#CC[C@H](CCl)CC=O

| atom | x (Å) | y (Å) | z (Å) | dx (Å) | dy (Å) | dz (Å) | Fx (eV/Å) | Fy (eV/Å) | Fz (eV/Å) | work (eV) |
| --- | --- | --- | --- | --- | --- | --- | --- | --- | --- | --- |
| N1 | -0.44 | -2.20 | 2.00 | 0.00 | 0.00 | 0.00 | -0.01 | 0.00 | -0.01 | 0.00 |
| C2 | -0.49 | -1.81 | 0.92 | 0.00 | 0.00 | 0.00 | 0.00 | 0.00 | 0.00 | 0.00 |
| C3 | -0.52 | -1.25 | -0.43 | 0.00 | 0.00 | 0.00 | 0.03 | -0.01 | 0.00 | 0.00 |
| C4 | 0.30 | 0.05 | -0.50 | 0.00 | 0.00 | 0.00 | -0.02 | 0.04 | 0.05 | 0.00 |
| C5 | 1.77 | -0.18 | -0.19 | 0.00 | 0.00 | 0.00 | 0.00 | 0.00 | 0.00 | 0.00 |
| Cl6 | 2.52 | -1.30 | -1.36 | 0.00 | 0.00 | 0.00 | 0.00 | -0.01 | 0.00 | 0.00 |
| C7 | -0.24 | 1.11 | 0.46 | 0.00 | 0.00 | 0.00 | 0.41 | -0.01 | 0.36 | 0.00 |
| C8 | -1.59 | 1.65 | 0.08 | 0.00 | 0.00 | 0.00 | 4.91 | 2.65 | 8.16 | 0.00 |
| O9 | -2.15 | 1.36 | -0.84 | 0.05 | 0.03 | 0.08 | -5.44 | -2.85 | -8.94 | 0.54 |
| H10 | -1.55 | -1.05 | -0.71 | 0.00 | 0.00 | 0.00 | -0.02 | -0.01 | -0.01 | 0.00 |
| H11 | -0.11 | -1.98 | -1.13 | 0.00 | 0.00 | 0.00 | -0.01 | 0.00 | 0.01 | 0.00 |
| H12 | 0.21 | 0.42 | -1.52 | 0.00 | 0.00 | 0.00 | 0.01 | 0.00 | -0.03 | 0.00 |
| H13 | 2.32 | 0.75 | -0.25 | 0.00 | 0.00 | 0.00 | 0.00 | 0.01 | 0.00 | 0.00 |
| H14 | 1.90 | -0.62 | 0.79 | 0.00 | 0.00 | 0.00 | -0.01 | 0.00 | -0.01 | 0.00 |
| H15 | 0.44 | 1.97 | 0.50 | 0.00 | 0.00 | 0.00 | 0.02 | -0.01 | 0.00 | 0.00 |
| H16 | -0.30 | 0.73 | 1.48 | 0.00 | 0.00 | 0.00 | 0.03 | 0.00 | -0.01 | 0.00 |
| H17 | -2.02 | 2.39 | 0.78 | 0.00 | 0.00 | 0.00 | 0.09 | 0.23 | 0.42 | 0.00 |

Sum of the work: 0.54 eV. Energy above the relaxed shape: 0.47 eV

C=CCC(=C)/C=C\NC(C)=O

| atom | x (Å) | y (Å) | z (Å) | dx (Å) | dy (Å) | dz (Å) | Fx (eV/Å) | Fy (eV/Å) | Fz (eV/Å) | work (eV) |
| --- | --- | --- | --- | --- | --- | --- | --- | --- | --- | --- |
| C1 | 0.33 | -2.06 | 0.91 | -0.01 | -0.02 | 0.01 | -0.58 | 0.87 | -0.77 | 0.01 |
| C2 | -0.40 | -1.91 | -0.24 | 0.03 | -0.01 | -0.06 | 1.97 | -0.31 | 3.62 | 0.08 |
| C3 | -1.44 | -0.96 | -0.40 | 0.13 | -0.03 | -0.07 | -6.92 | 1.74 | 1.75 | 0.54 |
| C4 | -1.88 | -0.01 | 0.82 | -0.06 | 0.02 | -0.03 | 4.19 | 1.10 | -1.58 | 0.09 |
| C5 | -2.79 | -0.33 | 1.70 | 0.01 | 0.02 | -0.02 | -1.74 | 0.40 | 2.93 | 0.03 |
| C6 | -1.07 | 1.28 | 1.07 | 0.02 | 0.06 | 0.04 | -0.33 | -2.40 | -1.71 | 0.11 |
| C7 | 0.04 | 1.71 | 0.42 | 0.01 | 0.04 | -0.01 | -0.86 | -0.65 | 0.10 | 0.02 |
| N8 | 0.84 | 1.03 | -0.54 | -0.01 | 0.05 | -0.09 | -2.79 | 0.87 | 2.23 | 0.06 |
| C9 | 1.86 | 1.68 | -1.10 | -0.05 | 0.09 | -0.02 | 2.08 | -6.85 | -2.06 | 0.34 |
| C10 | 2.79 | 0.65 | -1.84 | -0.02 | -0.01 | 0.00 | 0.24 | 1.03 | -0.78 | 0.01 |
| O11 | 2.16 | 2.78 | -1.04 | 0.05 | -0.01 | -0.04 | 0.50 | 5.83 | 0.70 | 0.03 |
| H12 | 1.16 | -2.74 | 0.96 | 0.03 | 0.03 | 0.03 | 0.03 | -0.46 | -0.07 | 0.01 |
| H13 | 0.19 | -1.43 | 1.81 | 0.01 | 0.00 | 0.03 | -0.13 | -0.28 | -0.84 | 0.01 |
| H14 | -0.29 | -2.58 | -1.01 | -0.05 | -0.04 | 0.03 | 0.67 | -1.36 | -1.69 | 0.01 |
| H15 | -2.54 | -1.48 | -0.59 | -0.07 | 0.03 | -0.06 | 2.80 | 0.70 | 0.15 | 0.09 |
| H16 | -1.39 | -0.30 | -1.23 | 0.01 | 0.03 | 0.00 | 0.57 | 0.27 | -0.96 | -0.01 |
| H17 | -3.00 | 0.31 | 2.65 | 0.02 | 0.02 | 0.08 | 0.41 | -1.06 | -1.95 | 0.08 |
| H18 | -3.34 | -1.25 | 1.64 | 0.05 | -0.01 | 0.05 | -0.21 | -0.20 | -0.09 | 0.01 |
| H19 | -1.48 | 1.90 | 1.82 | 0.04 | 0.00 | 0.07 | -0.24 | 0.70 | 0.54 | -0.01 |
| H20 | 0.36 | 2.69 | 0.66 | -0.04 | 0.02 | 0.02 | 0.67 | 0.79 | 0.05 | 0.01 |
| H21 | 0.75 | 0.03 | -0.46 | -0.05 | 0.05 | 0.02 | 0.62 | -0.24 | -0.54 | 0.03 |
| H22 | 3.65 | 0.39 | -1.21 | 0.00 | 0.01 | -0.02 | -0.39 | -0.07 | 0.21 | 0.00 |
| H23 | 2.23 | -0.26 | -2.13 | -0.07 | -0.01 | 0.02 | 0.50 | 0.46 | -0.11 | 0.02 |
| H24 | 3.29 | 1.19 | -2.71 | 0.08 | 0.01 | -0.01 | -1.05 | -0.87 | 0.87 | 0.05 |

Sum of the work: 1.62 eV. Energy above the relaxed shape: 1.61 eV

C=C(SC)C1CC1

| atom | x (Å) | y (Å) | z (Å) | dx (Å) | dy (Å) | dz (Å) | Fx (eV/Å) | Fy (eV/Å) | Fz (eV/Å) | work (eV) |
| --- | --- | --- | --- | --- | --- | --- | --- | --- | --- | --- |
| C1 | -0.48 | -1.33 | 0.19 | -0.06 | -0.09 | -0.07 | 5.45 | 7.85 | 5.28 | 0.70 |
| C2 | 0.03 | -0.10 | -0.28 | 0.00 | 0.00 | 0.00 | -1.42 | -2.71 | -0.07 | 0.00 |
| S3 | -0.16 | 0.35 | -1.96 | 0.00 | 0.00 | 0.00 | 0.06 | 0.14 | -0.06 | 0.00 |
| C4 | -1.03 | -1.05 | -2.65 | 0.00 | 0.00 | 0.00 | 0.01 | 0.02 | 0.01 | 0.00 |
| C5 | 0.73 | 0.97 | 0.47 | 0.00 | 0.00 | 0.00 | -0.15 | -0.36 | 0.13 | 0.00 |
| C6 | 1.37 | 0.71 | 1.81 | 0.00 | 0.00 | 0.00 | -0.01 | -0.03 | 0.06 | 0.00 |
| C7 | 0.11 | 1.52 | 1.74 | 0.00 | 0.00 | 0.00 | -0.03 | -0.04 | 0.04 | 0.00 |
| H8 | -0.96 | -1.98 | -0.31 | 0.00 | 0.00 | 0.00 | -3.28 | -4.50 | -3.54 | 0.00 |
| H9 | -0.26 | -1.45 | 1.31 | 0.00 | 0.00 | 0.00 | -0.64 | -0.36 | -1.77 | 0.00 |
| H10 | -2.01 | -1.16 | -2.20 | 0.00 | 0.00 | 0.00 | -0.01 | 0.00 | 0.02 | 0.00 |
| H11 | -1.15 | -0.84 | -3.71 | 0.00 | 0.00 | 0.00 | -0.01 | 0.00 | -0.02 | 0.00 |
| H12 | -0.46 | -1.97 | -2.53 | 0.00 | 0.00 | 0.00 | 0.02 | 0.00 | 0.01 | 0.00 |
| H13 | 1.23 | 1.70 | -0.15 | 0.00 | 0.00 | 0.00 | -0.02 | -0.04 | -0.05 | 0.00 |
| H14 | 1.31 | -0.30 | 2.20 | 0.00 | 0.00 | 0.00 | 0.00 | 0.02 | -0.01 | 0.00 |
| H15 | 2.29 | 1.22 | 2.02 | 0.00 | 0.00 | 0.00 | 0.00 | 0.00 | 0.00 | 0.00 |
| H16 | -0.81 | 1.04 | 2.06 | 0.00 | 0.00 | 0.00 | 0.02 | 0.01 | 0.00 | 0.00 |
| H17 | 0.17 | 2.58 | 1.92 | 0.00 | 0.00 | 0.00 | 0.01 | 0.01 | -0.02 | 0.00 |

Sum of the work: 0.70 eV. Energy above the relaxed shape: 0.66 eV

[N-]=[N+]=CCc1ccccc1

| atom | x (Å) | y (Å) | z (Å) | dx (Å) | dy (Å) | dz (Å) | Fx (eV/Å) | Fy (eV/Å) | Fz (eV/Å) | work (eV) |
| --- | --- | --- | --- | --- | --- | --- | --- | --- | --- | --- |
| N1 | -1.38 | -3.48 | 2.13 | 0.03 | 0.06 | -0.02 | -1.84 | -6.59 | 0.30 | 0.23 |
| N2 | -1.08 | -2.43 | 2.10 | -0.01 | 0.02 | 0.00 | 0.27 | 1.29 | -0.37 | -0.01 |
| C3 | -0.79 | -1.25 | 2.03 | -0.08 | -0.04 | 0.00 | 3.19 | 6.64 | 0.25 | 0.26 |
| C4 | -1.30 | -0.27 | 0.94 | 0.02 | 0.03 | -0.06 | -2.48 | -1.42 | 4.49 | 0.18 |
| C5 | -0.35 | 0.22 | 0.03 | -0.03 | -0.01 | 0.03 | 3.99 | 2.09 | -3.33 | 0.12 |
| C6 | -0.14 | 1.64 | -0.24 | 0.04 | 0.05 | -0.03 | -5.44 | -3.21 | 5.30 | 0.27 |
| C7 | 0.72 | 2.03 | -1.11 | -0.02 | -0.05 | 0.03 | 4.17 | 2.86 | -3.78 | 0.17 |
| C8 | 1.56 | 1.16 | -1.80 | 0.03 | -0.04 | 0.07 | 1.94 | 1.53 | -2.66 | 0.09 |
| C9 | 1.43 | -0.17 | -1.65 | 0.03 | 0.00 | 0.01 | -1.23 | -0.68 | 1.03 | 0.01 |
| C10 | 0.48 | -0.64 | -0.71 | -0.01 | 0.01 | 0.02 | 0.09 | -0.93 | 0.55 | 0.00 |
| H11 | 0.04 | -0.90 | 2.71 | -0.03 | 0.01 | 0.00 | -1.17 | -0.54 | -0.80 | -0.01 |
| H12 | -2.05 | -0.83 | 0.46 | 0.05 | 0.03 | -0.01 | -1.03 | -0.43 | -0.78 | 0.03 |
| H13 | -1.84 | 0.50 | 1.55 | -0.03 | -0.04 | 0.07 | 0.55 | -0.15 | -0.94 | 0.04 |
| H14 | -0.77 | 2.35 | 0.35 | 0.02 | 0.07 | 0.00 | 0.63 | -0.57 | -0.74 | 0.01 |
| H15 | 0.85 | 3.07 | -1.33 | 0.01 | -0.08 | -0.04 | -0.08 | 0.23 | 0.13 | 0.01 |
| H16 | 2.32 | 1.61 | -2.58 | 0.08 | 0.03 | 0.00 | -1.62 | -0.92 | 1.71 | 0.08 |
| H17 | 1.97 | -0.87 | -2.24 | -0.04 | -0.01 | -0.02 | 0.58 | -0.42 | -0.23 | 0.01 |
| H18 | 0.51 | -1.75 | -0.53 | 0.12 | -0.03 | 0.04 | -0.50 | 1.22 | -0.13 | 0.05 |

Sum of the work: 1.54 eV. Energy above the relaxed shape: 1.50 eV

CO[P@](=O)(O)OCC(F)F

| atom | x (Å) | y (Å) | z (Å) | dx (Å) | dy (Å) | dz (Å) | Fx (eV/Å) | Fy (eV/Å) | Fz (eV/Å) | work (eV) |
| --- | --- | --- | --- | --- | --- | --- | --- | --- | --- | --- |
| C1 | 2.51 | 0.75 | -0.13 | 0.00 | 0.01 | 0.00 | -0.24 | -0.57 | 0.62 | 0.00 |
| O2 | 1.40 | 1.65 | -0.16 | 0.01 | 0.00 | 0.01 | -0.46 | -0.14 | -0.09 | 0.00 |
| P3 | -0.02 | 1.04 | -0.49 | 0.00 | -0.03 | 0.02 | 1.18 | 2.03 | -0.70 | 0.04 |
| O4 | -0.12 | 0.29 | -1.73 | 0.02 | 0.01 | 0.00 | -0.20 | -0.49 | -0.08 | 0.00 |
| O5 | -0.92 | 2.35 | -0.45 | 0.02 | 0.00 | 0.00 | -0.06 | -0.22 | -0.06 | 0.00 |
| O6 | -0.37 | 0.34 | 0.84 | 0.00 | 0.04 | 0.02 | -0.24 | -0.96 | 0.70 | 0.01 |
| C7 | -1.47 | -0.57 | 0.82 | 0.01 | 0.03 | 0.00 | 0.15 | -0.54 | 0.20 | 0.01 |
| C8 | -1.05 | -1.94 | 0.29 | 0.01 | 0.01 | 0.00 | -0.61 | 0.67 | -0.82 | 0.00 |
| F9 | -0.14 | -2.48 | 1.10 | -0.03 | 0.00 | 0.00 | 0.82 | -0.22 | 0.40 | 0.01 |
| F10 | -2.14 | -2.75 | 0.34 | 0.01 | 0.01 | -0.01 | -0.31 | 0.04 | 0.00 | 0.00 |
| H11 | 3.39 | 1.34 | 0.03 | 0.00 | -0.01 | 0.01 | 0.37 | 0.34 | 0.02 | 0.00 |
| H12 | 2.59 | 0.21 | -1.06 | 0.01 | 0.01 | 0.01 | 0.00 | -0.16 | -0.25 | 0.00 |
| H13 | 2.41 | 0.04 | 0.71 | 0.03 | -0.01 | 0.01 | -0.03 | 0.28 | -0.40 | 0.00 |
| H14 | -1.16 | 2.63 | -1.34 | 0.02 | -0.01 | 0.00 | 0.03 | 0.00 | 0.02 | 0.00 |
| H15 | -2.27 | -0.17 | 0.22 | 0.03 | 0.04 | 0.01 | -0.42 | 0.07 | -0.37 | 0.01 |
| H16 | -1.81 | -0.67 | 1.83 | 0.00 | 0.03 | -0.02 | -0.07 | -0.08 | 0.31 | 0.00 |
| H17 | -0.70 | -1.90 | -0.75 | -0.02 | 0.03 | -0.02 | 0.09 | -0.05 | 0.50 | 0.01 |

Sum of the work: 0.11 eV. Energy above the relaxed shape: 0.11 eV